## Geometry and vibrations, computed (isolated molecules, Å, at the energy minimum)

### C=C[C@H]1C[C@@]2(C(=O)O)CCN[C@@H]2N1, C9H14N2O2

27
C9H14N2O2
C 0.019 3.880 0.710
C 0.395 2.673 0.290
C -0.408 1.433 0.509
C -0.777 0.713 -0.833
C -0.415 -0.747 -0.561
C -1.581 -1.442 0.171
O -2.325 -2.190 -0.405
O -1.760 -1.151 1.465
C 0.181 -1.728 -1.558
C 1.131 -2.576 -0.635
N 1.291 -1.857 0.670
C 0.810 -0.540 0.316
N 0.347 0.407 1.312
H 0.624 4.756 0.528
H -0.912 4.017 1.245
H 1.332 2.553 -0.248
H -1.313 1.692 1.060
H -1.817 0.881 -1.100
H -0.153 1.098 -1.642
H -1.022 -0.557 1.750
H -0.569 -2.340 -2.048
H 0.760 -1.195 -2.312
H 0.724 -3.567 -0.449
H 2.107 -2.694 -1.099
H 0.651 -2.263 1.345
H 1.584 -0.090 -0.324
H 1.094 0.835 1.842

Frequencies (harmonic, cm-1): 49, 80, 92, 117, 179, 220, 263, 300, 328, 346, 386, 404, 474, 569, 586, 622, 646, 696, 717, 766, 789, 808, 829, 880, 900, 924, 950, 954, 978, 992, 1008, 1014, 1019, 1043, 1060, 1118, 1140, 1181, 1195, 1203, 1216, 1221, 1267, 1274, 1301, 1304, 1319, 1330, 1349, 1359, 1377, 1385, 1424, 1468, 1473, 1492, 1497, 1506, 1516, 1691, 1814, 2950, 3057, 3064, 3066, 3077, 3126, 3128, 3136, 3149, 3156, 3239, 3242, 3494, 3541
Zero-point energy: 609 kJ/mol
Entropy at 298.15 K (vibrations below 60 cm^-1 counted as 60): 440.1 J/(mol K)
Rotational constants (GHz): 1.397, 0.619, 0.549

### C=C[C@H]1C[C@]2(C(C)=O)CC[C@@H](C(F)(F)F)[C@H]12, C12H15F3O

31
C12H15F3O
C 3.871 -0.802 0.604
C 2.660 -0.312 0.864
C 1.417 -0.737 0.165
C 0.246 -1.170 1.089
C -0.634 -0.007 0.536
C -1.028 0.952 1.630
C -2.241 0.573 2.442
O -0.380 1.947 1.874
C -1.777 -0.457 -0.379
C -1.084 -0.798 -1.703
C 0.068 0.212 -1.824
C -0.368 1.507 -2.462
F -0.875 1.308 -3.688
F 0.657 2.356 -2.598
F -1.312 2.143 -1.750
C 0.541 0.424 -0.387
H 4.745 -0.460 1.138
H 4.016 -1.560 -0.155
H 2.539 0.452 1.626
H 1.656 -1.483 -0.595
H -0.152 -2.165 0.893
H 0.478 -1.086 2.151
H -2.215 -0.487 2.698
H -3.140 0.741 1.848
H -2.287 1.179 3.342
H -2.481 0.362 -0.529
H -2.328 -1.303 0.030
H -0.653 -1.799 -1.648
H -1.756 -0.780 -2.558
H 0.871 -0.164 -2.459
H 0.943 1.415 -0.194

Frequencies (harmonic, cm-1): 23, 42, 52, 66, 83, 130, 134, 184, 194, 238, 250, 266, 286, 324, 339, 378, 409, 424, 499, 539, 562, 594, 609, 626, 659, 682, 759, 809, 824, 842, 882, 917, 931, 936, 954, 967, 986, 1006, 1024, 1030, 1042, 1045, 1071, 1090, 1110, 1156, 1177, 1195, 1207, 1211, 1224, 1237, 1254, 1258, 1282, 1300, 1310, 1314, 1323, 1340, 1360, 1369, 1397, 1429, 1467, 1472, 1479, 1485, 1496, 1509, 1692, 1763, 3042, 3049, 3053, 3056, 3057, 3080, 3103, 3111, 3112, 3118, 3122, 3138, 3146, 3162, 3237
Zero-point energy: 659 kJ/mol
Entropy at 298.15 K (vibrations below 60 cm^-1 counted as 60): 523.6 J/(mol K)
Rotational constants (GHz): 0.633, 0.458, 0.350

### C=C[C@H]1C[C@]2(C(C)=O)CC[C@@H](C(F)(F)F)[C@@H]12, C12H15F3O

31
C12H15F3O
C -3.432 1.726 -0.129
C -2.416 0.869 -0.021
C -1.271 1.119 0.900
C -0.864 -0.019 1.919
C 0.266 -0.511 0.936
C -0.296 -1.702 0.146
C 0.636 -2.724 -0.468
O -1.487 -1.930 0.123
C 1.791 -0.586 1.082
C 2.299 0.129 -0.225
C 1.165 1.078 -0.756
C 0.663 0.742 -2.134
F 0.098 -0.471 -2.217
F 1.661 0.764 -3.032
F -0.251 1.628 -2.539
C 0.183 0.925 0.393
H -3.468 2.636 0.456
H -4.253 1.537 -0.805
H -2.411 -0.034 -0.612
H -1.419 2.090 1.372
H -1.629 -0.753 2.144
H -0.449 0.413 2.828
H 1.491 -2.294 -0.978
H 1.010 -3.370 0.329
H 0.058 -3.329 -1.160
H 2.101 -0.017 1.959
H 2.213 -1.584 1.169
H 3.201 0.702 -0.026
H 2.560 -0.601 -0.989
H 1.527 2.102 -0.840
H 0.724 1.464 1.178

Frequencies (harmonic, cm-1): 40, 58, 76, 92, 109, 164, 184, 187, 207, 244, 254, 312, 346, 352, 370, 393, 423, 437, 510, 531, 540, 605, 608, 629, 676, 694, 762, 767, 782, 811, 867, 875, 895, 926, 934, 950, 980, 993, 1003, 1019, 1043, 1056, 1080, 1100, 1140, 1163, 1170, 1192, 1200, 1200, 1218, 1234, 1246, 1262, 1278, 1297, 1316, 1327, 1330, 1345, 1371, 1394, 1412, 1458, 1471, 1472, 1488, 1502, 1506, 1518, 1687, 1744, 2988, 3051, 3068, 3068, 3080, 3082, 3089, 3120, 3133, 3140, 3141, 3166, 3185, 3213, 3238
Zero-point energy: 661 kJ/mol
Entropy at 298.15 K (vibrations below 60 cm^-1 counted as 60): 506.1 J/(mol K)
Rotational constants (GHz): 0.649, 0.555, 0.430

### C=C[C@H]1C[C@@]2(C(C)=O)CC[C@H](C(F)(F)F)[C@H]12, C12H15F3O

31
C12H15F3O
C -0.787 3.618 -1.030
C -0.040 2.806 -0.283
C 0.151 1.357 -0.552
C 1.621 0.794 -0.569
C 1.091 -0.527 0.095
C 0.759 -1.568 -0.985
C 0.237 -1.176 -2.350
O 0.974 -2.742 -0.761
C 1.460 -1.245 1.389
C 0.037 -1.583 1.953
C -0.974 -0.483 1.458
C -2.183 -1.039 0.760
F -2.964 -0.052 0.293
F -1.891 -1.825 -0.285
F -2.930 -1.770 1.597
C -0.019 0.374 0.635
H -1.316 3.248 -1.899
H -0.894 4.666 -0.791
H 0.477 3.203 0.586
H -0.394 1.062 -1.443
H 2.124 0.720 -1.529
H 2.244 1.354 0.128
H 0.294 -2.054 -2.986
H 0.799 -0.360 -2.797
H -0.804 -0.867 -2.274
H 2.044 -2.151 1.261
H 1.988 -0.562 2.055
H -0.265 -2.554 1.564
H 0.037 -1.647 3.038
H -1.382 0.082 2.294
H 0.508 0.919 1.428

Frequencies (harmonic, cm-1): 36, 56, 83, 90, 119, 126, 161, 198, 214, 238, 282, 300, 334, 367, 369, 392, 431, 445, 500, 528, 561, 591, 609, 621, 650, 682, 708, 749, 789, 852, 864, 893, 907, 940, 942, 968, 978, 1001, 1010, 1018, 1028, 1065, 1078, 1116, 1139, 1162, 1166, 1187, 1202, 1210, 1224, 1236, 1242, 1255, 1283, 1302, 1313, 1322, 1330, 1344, 1363, 1398, 1417, 1468, 1476, 1482, 1489, 1498, 1501, 1508, 1694, 1740, 2981, 3062, 3064, 3068, 3081, 3088, 3124, 3132, 3134, 3142, 3143, 3147, 3150, 3163, 3239
Zero-point energy: 661 kJ/mol
Entropy at 298.15 K (vibrations below 60 cm^-1 counted as 60): 507.8 J/(mol K)
Rotational constants (GHz): 0.632, 0.515, 0.395

### C=C[C@H]1C[C@@]2(C(N)=O)[C@H](S(N)(=O)=O)NN[C@]12O, C8H14N4O4S

31
C8H14N4O4S
C -4.273 0.638 0.243
C -3.228 -0.190 0.254
C -1.821 0.284 0.235
C -0.825 -0.178 1.374
C 0.292 -0.071 0.295
C 0.789 1.390 0.353
N 0.626 2.183 -0.715
O 1.309 1.776 1.393
C 1.365 -0.987 -0.286
S 3.085 -0.681 0.124
N 2.961 -0.511 1.733
O 3.841 -1.868 -0.107
O 3.441 0.534 -0.544
N 1.173 -0.793 -1.765
N -0.156 -0.107 -1.982
C -0.798 -0.398 -0.723
O -1.182 -1.767 -0.692
H -5.286 0.265 0.276
H -4.140 1.712 0.206
H -3.381 -1.260 0.294
H -1.777 1.366 0.133
H -0.707 0.483 2.225
H -1.031 -1.197 1.685
H 1.066 3.085 -0.687
H 0.292 1.781 -1.580
H 1.198 -2.024 0.002
H 3.782 -0.860 2.205
H 2.636 0.413 2.009
H 1.863 -0.106 -2.058
H -0.595 -0.634 -2.729
H -0.520 -2.277 -1.169

Frequencies (harmonic, cm-1): 62, 78, 105, 114, 118, 154, 181, 203, 225, 241, 247, 278, 303, 335, 349, 363, 392, 407, 435, 442, 480, 484, 493, 529, 552, 575, 605, 630, 658, 671, 724, 730, 750, 808, 812, 840, 846, 900, 917, 934, 945, 971, 993, 1018, 1027, 1061, 1075, 1103, 1118, 1124, 1129, 1153, 1192, 1198, 1215, 1233, 1242, 1245, 1270, 1308, 1316, 1335, 1382, 1394, 1400, 1406, 1474, 1480, 1487, 1563, 1610, 1690, 1730, 3093, 3108, 3114, 3143, 3185, 3187, 3238, 3441, 3475, 3497, 3502, 3628, 3685, 3797
Zero-point energy: 646 kJ/mol
Entropy at 298.15 K (vibrations below 60 cm^-1 counted as 60): 520.5 J/(mol K)
Rotational constants (GHz): 0.882, 0.322, 0.298

### C=C[C@H]1C[C@]2(/C=C/c3c[nH]cn3)CC[C@H]2C[C@@H]1Sc1ccn[nH]1, C18H22N4S

45
C18H22N4S
C -0.350 -1.031 -3.739
C -0.668 -0.700 -2.488
C 0.328 -0.447 -1.398
C 0.574 1.101 -1.287
C 0.870 1.482 0.151
C -0.340 1.820 0.972
C -1.599 1.958 0.541
C -2.707 2.310 1.416
C -4.024 2.471 1.065
N -4.681 2.791 2.230
C -3.750 2.809 3.220
N -2.554 2.526 2.773
C 2.031 2.429 0.604
C 2.393 1.379 1.693
C 1.701 0.347 0.782
C 0.889 -0.887 1.105
C -0.119 -1.080 -0.056
S -0.627 -2.826 -0.231
C 0.867 -3.596 -0.691
C 1.498 -3.758 -1.912
C 2.656 -4.500 -1.622
N 2.745 -4.792 -0.325
N 1.657 -4.232 0.214
H -1.106 -1.150 -4.501
H 0.681 -1.189 -4.030
H -1.711 -0.544 -2.227
H 1.270 -0.920 -1.685
H 1.431 1.342 -1.919
H -0.275 1.643 -1.703
H -0.173 2.000 2.029
H -1.858 1.801 -0.499
H -4.532 2.391 0.122
H -5.661 2.977 2.329
H -4.003 3.034 4.241
H 1.757 3.431 0.924
H 2.807 2.482 -0.159
H 1.854 1.556 2.621
H 3.446 1.224 1.915
H 2.443 0.076 0.024
H 0.334 -0.781 2.038
H 1.533 -1.762 1.196
H -1.068 -0.620 0.227
H 1.145 -3.396 -2.860
H 3.424 -4.840 -2.294
H 1.472 -4.330 1.196

Frequencies (harmonic, cm-1): 24, 29, 34, 42, 51, 76, 96, 104, 109, 118, 186, 203, 219, 233, 236, 263, 295, 305, 313, 347, 360, 404, 417, 453, 457, 488, 501, 508, 514, 551, 565, 649, 656, 670, 680, 702, 705, 732, 750, 754, 808, 819, 826, 842, 863, 877, 897, 905, 927, 928, 931, 945, 948, 951, 979, 986, 1000, 1002, 1012, 1014, 1017, 1038, 1054, 1069, 1095, 1110, 1126, 1129, 1130, 1161, 1173, 1185, 1198, 1211, 1213, 1232, 1244, 1256, 1263, 1271, 1279, 1298, 1300, 1314, 1321, 1325, 1326, 1332, 1337, 1346, 1363, 1370, 1378, 1422, 1432, 1457, 1460, 1467, 1487, 1492, 1504, 1512, 1536, 1555, 1578, 1690, 1710, 3014, 3041, 3045, 3048, 3059, 3064, 3075, 3092, 3096, 3122, 3126, 3134, 3138, 3155, 3166, 3231, 3253, 3261, 3277, 3278, 3664, 3682
Zero-point energy: 987 kJ/mol
Entropy at 298.15 K (vibrations below 60 cm^-1 counted as 60): 628.3 J/(mol K)
Rotational constants (GHz): 0.409, 0.133, 0.126